Distorted molecules: computed positions (Å) and forces (meV/Å, ±9); atoms in the order of the SMILES, hydrogens last

CCCC(OC)(OC)C(F)F:

Energy above the relaxed shape: 2406 meV

C1: at (-0.396, 0.984, -2.455); force (-54, 8, -39)
C2: at (-0.644, 1.739, -1.156); force (137, -80, -14)
C3: at (0.187, 1.264, 0.038); force (1370, 428, -225)
C4: at (-0.085, -0.135, 0.577); force (2255, 2123, -1454)
O5: at (0.412, -1.044, -0.363); force (-263, 56, 88)
C6: at (0.235, -2.420, -0.050); force (-113, -158, 35)
O7: at (0.491, -0.340, 1.848); force (-878, -44, -161)
C8: at (1.889, -0.109, 1.924); force (-40, 74, -123)
C9: at (-1.529, -0.136, 0.684); force (-1293, -9414, 7095)
F10: at (-2.112, 0.689, 1.488); force (-866, 3388, -116)
F11: at (-2.265, -0.612, -0.260); force (-1229, 1126, -3248)
H12: at (-0.744, -0.043, -2.392); force (8, -15, -12)
H13: at (-0.914, 1.473, -3.280); force (0, -9, 19)
H14: at (0.667, 0.959, -2.693); force (10, 7, 19)
H15: at (-0.392, 2.790, -1.306); force (-39, 2, 32)
H16: at (-1.704, 1.714, -0.906); force (-106, 68, -50)
H17: at (1.243, 1.293, -0.233); force (61, 211, -60)
H18: at (0.040, 1.952, 0.872); force (-1, 1, 19)
H19: at (0.878, -2.968, -0.731); force (31, 39, -28)
H20: at (-0.797, -2.733, -0.209); force (30, 5, 52)
H21: at (0.530, -2.632, 0.978); force (-44, 21, -22)
H22: at (2.212, -0.523, 2.875); force (-57, -6, -26)
H23: at (2.414, -0.609, 1.111); force (23, -8, -19)
H24: at (2.119, 0.956, 1.905); force (13, 7, -4)
H25: at (-1.699, -1.250, 1.540); force (1045, 2168, -1760)

O=C(OCc1ccccc1)OCC(F)(F)F:

Energy above the relaxed shape: 463 meV

O1: at (1.122, -0.006, 1.209); force (-975, 743, 289)
C2: at (0.204, 0.790, 1.131); force (534, -1392, -888)
O3: at (-1.066, 0.531, 0.874); force (-365, -1011, 246)
C4: at (-1.380, -0.910, 0.756); force (173, 1415, -1659)
C5: at (-1.083, -1.401, -0.625); force (-815, 341, -1430)
C6: at (-1.980, -1.113, -1.714); force (-983, 1297, 3032)
C7: at (-1.718, -1.477, -2.992); force (1566, -1379, -770)
C8: at (-0.524, -2.217, -3.265); force (-876, 815, 2086)
C9: at (0.355, -2.510, -2.195); force (-903, 185, -2272)
C10: at (0.069, -2.097, -0.919); force (541, -90, 1385)
O11: at (0.308, 2.109, 1.155); force (-389, 387, 111)
C12: at (1.580, 2.582, 1.421); force (-330, 2820, 1387)
C13: at (1.682, 3.021, 2.914); force (-136, -809, -1821)
F14: at (1.446, 1.997, 3.703); force (-187, -593, 701)
F15: at (0.838, 3.985, 3.219); force (-521, 436, 63)
F16: at (2.900, 3.462, 3.140); force (952, 321, 245)
H17: at (-2.422, -0.957, 0.927); force (-992, 43, 401)
H18: at (-0.834, -1.418, 1.484); force (825, -873, 1163)
H19: at (-2.917, -0.538, -1.426); force (1192, -792, -639)
H20: at (-2.408, -1.294, -3.787); force (-284, 206, -272)
H21: at (-0.383, -2.562, -4.252); force (500, -321, -817)
H22: at (1.251, -3.034, -2.434); force (489, -356, 121)
H23: at (0.765, -2.326, -0.106); force (-210, 129, -329)
H24: at (2.324, 1.891, 1.203); force (1257, -1256, -260)
H25: at (1.727, 3.507, 0.853); force (-60, -267, -73)

CC(=O)O[C@@H]1C[C@H]1/C=C\C(=O)O:

Energy above the relaxed shape: 3538 meV

C1: at (-0.023, -0.428, -3.846); force (4598, -1248, 3574)
C2: at (-0.147, -0.914, -2.274); force (-3239, 5485, -6695)
O3: at (0.362, -1.758, -1.739); force (4070, -5965, 3531)
O4: at (-1.079, -0.124, -1.741); force (-721, 1040, 1899)
C5: at (-1.308, -0.445, -0.368); force (-1840, 905, 2192)
C6: at (-2.134, 0.665, 0.486); force (3026, -7117, 2494)
C7: at (-0.565, 0.417, 0.853); force (-3191, 1919, -8379)
C8: at (-0.185, -0.401, 1.861); force (-701, -1871, 2815)
C9: at (0.881, -0.190, 2.575); force (4706, -781, 4099)
C10: at (2.006, 0.852, 2.256); force (-4207, -2173, -563)
O11: at (1.855, 1.604, 1.342); force (1082, 1509, -641)
O12: at (3.007, 0.746, 3.061); force (4160, 3588, 1055)
H13: at (0.864, -1.119, -4.279); force (-2430, 1727, 603)
H14: at (-0.985, -0.529, -4.246); force (-979, 204, -975)
H15: at (0.386, 0.613, -3.621); force (-876, -1146, -1201)
H16: at (-1.540, -1.566, -0.272); force (453, 1991, 364)
H17: at (-2.841, 0.178, 1.271); force (1114, 1344, -1715)
H18: at (-2.341, 1.466, -0.063); force (-1035, 3356, -1695)
H19: at (0.123, 1.115, 0.262); force (-1053, -979, 1752)
H20: at (-0.845, -1.210, 2.209); force (117, 452, -353)
H21: at (1.118, -0.847, 3.541); force (-546, 1351, -2379)
H22: at (3.649, 1.642, 2.928); force (-2509, -3589, 219)

OB(O)[C@H]1CC[C@@H](C2CCC2)CC1:

Energy above the relaxed shape: 11636 meV

O1: at (1.077, -2.084, 3.939); force (-7148, -5360, -1002)
B2: at (0.599, -2.223, 2.673); force (2639, 871, -1692)
O3: at (-0.324, -3.116, 2.470); force (-3826, -2480, -5238)
C4: at (1.340, -1.577, 1.415); force (1488, 5466, 4538)
C5: at (1.337, -1.793, 0.041); force (-12562, -4251, 1489)
C6: at (-0.030, -1.109, -0.555); force (-269, -1206, -2020)
C7: at (0.369, 0.334, -0.969); force (-5174, -1915, 8845)
C8: at (-0.860, 1.185, -1.009); force (-3795, -8235, 3928)
C9: at (-1.986, 0.894, -2.117); force (-149, -325, 3972)
C10: at (-2.288, 2.343, -2.263); force (1891, 1528, 2865)
C11: at (-0.641, 2.455, -1.344); force (-5010, 11697, -997)
C12: at (1.137, 0.726, 0.308); force (7015, 10241, -11080)
C13: at (0.966, 0.270, 1.470); force (-3964, -8329, 13115)
H14: at (1.718, -1.549, 4.058); force (6828, 5711, 1114)
H15: at (-0.567, -3.214, 1.317); force (1227, 555, 5442)
H16: at (2.380, -1.534, 1.639); force (1189, 190, 1115)
H17: at (0.940, -2.900, 0.073); force (787, 865, -840)
H18: at (2.079, -1.886, -0.518); force (6582, 364, -4636)
H19: at (-0.965, -0.967, 0.263); force (2649, -1124, -2192)
H20: at (-0.324, -1.750, -1.558); force (109, 1555, 2591)
H21: at (0.881, 0.277, -1.760); force (4140, 193, -6089)
H22: at (-1.505, 0.930, 0.130); force (2054, 1341, -2936)
H23: at (-1.412, 0.476, -2.822); force (1742, -1032, -3536)
H24: at (-2.764, 0.163, -1.910); force (-248, 144, 301)
H25: at (-2.211, 2.734, -3.235); force (-462, 753, -1062)
H26: at (-2.985, 2.857, -1.527); force (616, -1031, -1331)
H27: at (-0.839, 3.529, -0.797); force (412, -3071, 316)
H28: at (-0.090, 2.940, -2.050); force (2600, -532, -2410)
H29: at (1.147, 1.955, 0.464); force (-622, -2182, -862)
H30: at (2.320, 0.774, 0.038); force (-2135, -708, 348)
H31: at (-0.110, 0.270, 1.821); force (476, -133, -707)
H32: at (1.356, 0.597, 2.458); force (920, 439, -1348)

O=C(O)CCOCOCCF:

Energy above the relaxed shape: 255 meV

O1: at (-1.624, -0.464, 1.446); force (4, -40, 0)
C2: at (-1.573, 0.699, 1.137); force (-40, 41, -17)
O3: at (-2.675, 1.416, 0.836); force (50, -3, 6)
C4: at (-0.324, 1.524, 1.033); force (1, 39, 5)
C5: at (-0.125, 2.063, -0.381); force (-16, 5, 17)
O6: at (-0.112, 1.051, -1.371); force (9, -23, -6)
C7: at (1.114, 0.381, -1.504); force (-28, 1, -14)
O8: at (1.356, -0.552, -0.497); force (-48, 2, 1)
C9: at (0.548, -1.713, -0.623); force (509, -140, 10)
C10: at (0.777, -2.590, 0.570); force (1859, -736, -100)
F11: at (2.181, -3.183, 0.533); force (-2986, 1237, 64)
H12: at (-3.423, 0.811, 0.911); force (-13, -14, 2)
H13: at (-0.415, 2.375, 1.712); force (-5, -22, -14)
H14: at (0.513, 0.905, 1.337); force (15, -1, 4)
H15: at (-0.947, 2.725, -0.642); force (8, -8, 2)
H16: at (0.809, 2.632, -0.420); force (11, 11, 4)
H17: at (1.940, 1.093, -1.460); force (7, -3, 6)
H18: at (1.074, -0.106, -2.480); force (-2, -1, -8)
H19: at (0.814, -2.247, -1.540); force (-28, 12, -6)
H20: at (-0.509, -1.442, -0.655); force (-35, -53, 69)
H21: at (0.671, -2.018, 1.490); force (363, -152, -18)
H22: at (0.063, -3.413, 0.567); force (364, -151, -9)

NCc1cccc([C@@H]2CO2)c1:

Energy above the relaxed shape: 5495 meV

N1: at (-2.455, 0.667, 2.394); force (3595, -998, 4874)
C2: at (-0.994, 1.162, 2.214); force (-1965, -3263, -3675)
C3: at (-0.203, 0.162, 1.044); force (-521, 596, 9232)
C4: at (0.455, -0.965, 1.729); force (-3122, 5278, 165)
C5: at (1.142, -1.659, 0.845); force (3287, -9485, 18678)
C6: at (1.269, -1.559, -0.300); force (540, 2494, -22100)
C7: at (0.523, -0.498, -0.923); force (2374, -171, -5268)
C8: at (0.608, -0.231, -2.494); force (-1938, -918, 2755)
C9: at (0.894, 1.068, -3.007); force (-3278, -319, 3353)
O10: at (-0.540, 0.608, -2.948); force (2197, -527, 184)
C11: at (-0.111, 0.469, -0.254); force (-882, -554, 1190)
H12: at (-2.770, 0.652, 1.528); force (-2305, -69, -4994)
H13: at (-2.441, -0.362, 2.677); force (216, 1901, -391)
H14: at (-0.584, 1.150, 3.171); force (1258, -67, 1236)
H15: at (-1.059, 2.132, 1.786); force (5, 904, -68)
H16: at (0.486, -1.040, 2.835); force (-193, -166, -1147)
H17: at (1.715, -2.649, 1.346); force (-1192, 2384, -1065)
H18: at (1.748, -2.213, -1.169); force (-605, 979, 2672)
H19: at (0.722, -1.102, -3.127); force (336, 48, 27)
H20: at (1.163, 1.104, -3.929); force (1985, 319, -5700)
H21: at (1.025, 1.966, -2.482); force (497, 637, 1285)
H22: at (-0.701, 1.273, -0.569); force (-291, 995, -1245)